**Conformers of C[Si](C)(C)[C@@]1(S(N)(=O)=O)NC[C@H](S(N)(=O)=O)[C@@]2(O)CCC[C@H](F)[C@H]21 (computed, isolated molecules, atoms numbered as in the SMILES, hydrogens last, from a machine-learned potential, ±0.004 eV)**

| conformer | shape | energy above the lowest (eV) |
| --- | --- | --- |
| 1 | C1-Si2-C5-S6 55°; Si2-C5-S6-N7 175°; C5-S6-N7-H34 -119°; C11-C12-S13-N14 -59°; C12-S13-N14-H40 -83°; hydrogen bond N14-H···O18 2.23 Å | 0.000 |
| 2 | C1-Si2-C5-S6 -178°; Si2-C5-S6-N7 177°; C5-S6-N7-H34 -119°; C11-C12-S13-N14 -173°; C12-S13-N14-H40 -145° | 0.057 |
| 3 | C1-Si2-C5-S6 -77°; Si2-C5-S6-N7 164°; C5-S6-N7-H34 -80°; C11-C12-S13-N14 42°; C12-S13-N14-H40 120°; hydrogen bond N7-H···O18 1.97 Å; hydrogen bond O18-H···O16 1.93 Å | 0.077 |
| 4 | C1-Si2-C5-S6 -56°; Si2-C5-S6-N7 76°; C5-S6-N7-H34 -110°; C11-C12-S13-N14 176°; C12-S13-N14-H40 -145°; hydrogen bond O18-H···O15 2.20 Å | 0.121 |
| 5 | C1-Si2-C5-S6 47°; Si2-C5-S6-N7 159°; C5-S6-N7-H34 116°; C11-C12-S13-N14 44°; C12-S13-N14-H40 122°; hydrogen bond N10-H···O18 2.23 Å; hydrogen bond O18-H···O15 2.05 Å | 0.127 |